# Calculated geometry (gas phase, Å, at the energy minimum)

32
C10H13ClN6O2
H -2.0816 -4.4258 -0.3395
Cl 3.3960 1.8229 -1.2335
N 0.3912 1.1790 -2.2093
N -1.8649 -2.5022 0.2782
C -1.2600 -1.8707 -1.7610
N -1.4844 -3.1760 -1.8368
N 4.3113 1.1479 1.8315
C 2.0858 1.1753 -0.3324
C 0.0190 0.4225 0.1568
H -2.2242 1.9195 -0.2047
C -1.9188 -0.1089 1.6245
C 0.7930 0.9636 -0.8618
O -0.8946 -1.1986 -2.8567
H -1.8343 0.8767 2.0819
H -2.0861 0.9225 -1.6641
H 4.5869 1.4489 0.9158
C -2.3201 0.9087 -0.6024
H -2.9624 -0.4138 1.6359
H 0.5798 -0.0136 2.1631
O 2.7067 0.2954 3.1853
C 3.0576 0.7141 2.0915
H -0.4861 -0.3360 -2.6262
H 4.9889 1.0833 2.5679
N -1.8405 -3.4875 -0.5954
C -1.4171 -0.0565 0.1795
H -0.1332 2.0386 -2.3115
H -3.3564 0.5904 -0.4981
N 0.8249 0.3296 1.2490
H 1.2088 1.2547 -2.8021
H -1.3734 -0.8375 2.2218
C 2.0886 0.7677 0.9871
C -1.5005 -1.4344 -0.4344

Structure: CC(C)(c1n[nH]nc1O)c1[nH]c(C(N)=O)c(Cl)c1N